Calculated bond dissociation enthalpies (gas phase, 298.15 K, from a machine-learned potential, ±2 kJ/mol):

**CN(C)CCC(Br)C#N**

bond: radicals formed | bond dissociation enthalpy (kJ/mol)
C-N: methyl radical, [CH3] + C[N]CCC(Br)C#N | 326.9
C-N: C[N]C + [CH2]CC(Br)C#N | 339.5
C-C: [CH2]N(C)C + [CH2]C(Br)C#N | 344.4
C-C: [CH2]CN(C)C + N#C[CH]Br | 350.9
C-Br: CN(C)CC[CH]C#N + bromine atom, [Br] | 248.5
C-C: CN(C)CC[CH]Br + [C]#N | 483.7
C-H: [CH2]N(C)CCC(Br)C#N + hydrogen atom, [H] | 388.9
C-H: CN(C)[CH]CC(Br)C#N + hydrogen atom, [H] | 384.0
C-H: CN(C)C[CH]C(Br)C#N + hydrogen atom, [H] | 410.8
C-H: CN(C)CC[C](Br)C#N + hydrogen atom, [H] | 379.0

**CN(C)CCC(Br)C(N)=O**

C-N: methyl radical, [CH3] + C[N]CCC(Br)C(N)=O | 329.7
C-N: C[N]C + [CH2]CC(Br)C(N)=O | 339.8
C-C: [CH2]N(C)C + [CH2]C(Br)C(N)=O | 341.5
C-C: [CH2]CN(C)C + NC(=O)[CH]Br | 358.8
C-Br: CN(C)CC[CH]C(N)=O + bromine atom, [Br] | 272.4
C-C: CN(C)CC[CH]Br + N[C]=O | 361.6
C-N: CN(C)CCC(Br)[C]=O + amino radical, [NH2] | 422.9
C-H: [CH2]N(C)CCC(Br)C(N)=O + hydrogen atom, [H] | 393.2
C-H: CN(C)[CH]CC(Br)C(N)=O + hydrogen atom, [H] | 385.5
C-H: CN(C)C[CH]C(Br)C(N)=O + hydrogen atom, [H] | 405.3
C-H: CN(C)CC[C](Br)C(N)=O + hydrogen atom, [H] | 390.3
N-H: CN(C)CCC(Br)C([NH])=O + hydrogen atom, [H] | 474.9